Reaction energies (calculated, gas phase, 298.15 K, ±3 kJ/mol)

reaction: ΔH (kJ/mol); ΔG (kJ/mol)
- O=C(O)CNC(=O)CO[N+](=O)[O-] + methane (C) = acetic acid (CC(=O)O) + CNC(=O)CO[N+](=O)[O-]: 9.1; -5.6
- COC(=O)C1CCCC(CO)C1 = COC(=O)C1CCCC(C=O)C1 + hydrogen ([H][H]): 71.8; 35.2